# Conformers (calculated, gas phase, atoms numbered as in the SMILES, hydrogens last, from a machine-learned potential, ±0.004 eV)

## CCC1=C[C@H]1C#N

conformer	shape	energy above the lowest (eV)
1	C1-C2-C3-C4 2°	0.000
2	C1-C2-C3-C4 -113°	0.003
3	C1-C2-C3-C4 124°	0.010

## CCC1=C[C@H]1CCl

conformer	shape	energy above the lowest (eV)
1	C1-C2-C3-C4 -116°; C4-C5-C6-Cl7 149°	0.000
2	C1-C2-C3-C4 2°; C4-C5-C6-Cl7 146°	0.001
3	C1-C2-C3-C4 -2°; C4-C5-C6-Cl7 -83°	0.018
4	C1-C2-C3-C4 -122°; C4-C5-C6-Cl7 -82°	0.024
5	C1-C2-C3-C4 118°; C4-C5-C6-Cl7 -83°	0.031

## CCC1=C[C@H]1OC(F)(F)F

conformer	shape	energy above the lowest (eV)
1	C1-C2-C3-C4 2°; C4-C5-O6-C7 148°; C5-O6-C7-F8 -61°	0.000
2	C1-C2-C3-C4 131°; C4-C5-O6-C7 146°; C5-O6-C7-F8 179°	0.001
3	C1-C2-C3-C4 -2°; C4-C5-O6-C7 -84°; C5-O6-C7-F8 -58°	0.017
4	C1-C2-C3-C4 125°; C4-C5-O6-C7 -82°; C5-O6-C7-F8 -178°	0.029
5	C1-C2-C3-C4 -103°; C4-C5-O6-C7 168°; C5-O6-C7-F8 -56°	0.035

## CCC1=C[C@H]1[N+](=O)[O-]

conformer	shape	energy above the lowest (eV)
1	C1-C2-C3-C4 2°; C4-C5-N6-O7 -149°	0.000
2	C1-C2-C3-C4 -122°; C4-C5-N6-O7 -154°	0.000
3	C1-C2-C3-C4 131°; C4-C5-N6-O7 31°	0.012

## CCC1=C[C@H]1[SiH3]

conformer	shape	energy above the lowest (eV)
1	C1-C2-C3-C4 -123°	0.000
2	C1-C2-C3-C4 1°	0.003
3	C1-C2-C3-C4 120°	0.014
4	C1-C2-C3-C4 175°	0.064

## CCC1=C[C@H]1c1ccc(F)cc1

conformer	shape	energy above the lowest (eV)
1	C1-C2-C3-C4 1°; C4-C5-C6-C7 28°	0.000
2	C1-C2-C3-C4 -123°; C4-C5-C6-C7 19°	0.005
3	C1-C2-C3-C4 129°; C4-C5-C6-C7 25°	0.011